Computed reaction enthalpies from bond strengths (isolated molecules, 298.15 K, bond dissociation enthalpies in kJ/mol, ±2 kJ/mol):

CC(=O)N(C)CCC#N + hydrogen peroxide (OO) -> CN(CCC#N)C(=O)CO + water (O)
Broken: C-H in CC(=O)N(C)CCC#N 414, O-O in hydrogen peroxide (OO) 210
Formed: C-O in CN(CCC#N)C(=O)CO 388, H-O in water (O) 496
ΔH = 624 - 884 = -260 kJ/mol

C[Si](C)(C)NC(=O)NN + methane (C) -> CC(=O)NN + C[Si](C)(C)N
Broken: C-N in C[Si](C)(C)NC(=O)NN 442, C-H in methane (C) 438
Formed: C-C in CC(=O)NN 372, N-H in C[Si](C)(C)N 462
ΔH = 880 - 834 = 46 kJ/mol

CCC=NCOC + hydrogen peroxide (OO) -> methyl hydroperoxide (COO) + CCC=NCO
Broken: O-C in CCC=NCOC 321, O-O in hydrogen peroxide (OO) 210
Formed: O-O in methyl hydroperoxide (COO) 184, C-O in CCC=NCO 357
ΔH = 531 - 541 = -10 kJ/mol

CCCC(C)C + hydrogen bromide (Br) -> CCCC(C)CBr + hydrogen ([H][H])
Broken: C-H in CCCC(C)C 425, Br-H in hydrogen bromide (Br) 365
Formed: C-Br in CCCC(C)CBr 302, H-H in hydrogen ([H][H]) 435
ΔH = 790 - 737 = 53 kJ/mol

COS(=O)(=O)c1cccc([Si](C)(C)C)c1 + chlorine (ClCl) -> hydrogen chloride (Cl) + C[Si](C)(C)c1cccc(S(=O)(=O)OCCl)c1
Broken: H-C in COS(=O)(=O)c1cccc([Si](C)(C)C)c1 420, Cl-Cl in chlorine (ClCl) 242
Formed: H-Cl in hydrogen chloride (Cl) 431, C-Cl in C[Si](C)(C)c1cccc(S(=O)(=O)OCCl)c1 348
ΔH = 662 - 779 = -117 kJ/mol

C#CCC=CCC#CC + methane (C) -> C#CCC=CCC + propyne (C#CC)
Broken: C-C in C#CCC=CCC#CC 460, C-H in methane (C) 438
Formed: C-C in C#CCC=CCC 315, C-H in propyne (C#CC) 558
ΔH = 898 - 873 = 25 kJ/mol